## Conformers (calculated, gas phase, atoms numbered as in the SMILES, hydrogens last, machine-learned potential, ±0.004 eV)

### CC#CN(Cl)C(=O)O

conformer	shape	ΔE (eV)
1	C3-N4-C6-O7 -180°; N4-C6-O8-H12 180°	0.000
2	C3-N4-C6-O7 -1°; N4-C6-O8-H12 179°	0.016
3	C3-N4-C6-O7 180°; N4-C6-O8-H12 0°	0.078
4	C3-N4-C6-O7 -1°; N4-C6-O8-H12 0°	0.141

### OC[C@H](F)C[C@H]1CO1

conformer	shape	ΔE (eV)
1	H9-O1-C2-C3 -81°; O1-C2-C3-F4 174°; C2-C3-C5-C6 49°; C3-C5-C6-C7 -147°; hydrogen bond O1-H···O8 2.06 Å	0.000
2	H9-O1-C2-C3 60°; O1-C2-C3-F4 -63°; C2-C3-C5-C6 55°; C3-C5-C6-C7 -151°	0.062
3	H9-O1-C2-C3 -62°; O1-C2-C3-F4 66°; C2-C3-C5-C6 -61°; C3-C5-C6-C7 -135°	0.066
4	H9-O1-C2-C3 57°; O1-C2-C3-F4 -60°; C2-C3-C5-C6 179°; C3-C5-C6-C7 92°	0.085
5	H9-O1-C2-C3 73°; O1-C2-C3-F4 58°; C2-C3-C5-C6 61°; C3-C5-C6-C7 -154°; hydrogen bond O1-H···O8 1.94 Å	0.088